Computed geometry (isolated molecules, Å, at the energy minimum):

45
C15H25ClFNS2
C -1.455 -1.858 -3.917
C 0.566 -0.396 -3.566
S 0.114 2.707 -0.861
H 0.850 1.574 4.012
H 0.009 0.195 0.616
H 0.288 2.467 1.898
H 1.631 1.789 -2.391
H 1.602 -2.753 2.006
H 2.840 -0.859 1.398
C 0.024 -0.377 3.929
C -0.304 -1.124 -4.583
H 0.513 -0.490 4.899
H -0.590 1.418 -3.430
H 2.343 1.307 1.971
C 0.635 0.845 3.229
C -1.256 1.799 -0.081
H -1.080 -2.605 -3.214
H -1.127 1.968 2.799
H 1.406 0.080 -4.078
C 0.195 -1.708 3.220
S -2.558 -0.729 -3.043
H -1.862 2.587 0.375
H -2.947 0.614 -0.652
C -2.104 1.105 -1.145
C -1.339 0.064 -1.958
H 0.996 -1.129 -2.874
H -0.947 -0.709 -1.289
C 1.982 0.501 2.603
H -0.018 -2.523 3.913
C 1.586 -1.881 2.657
H -0.705 -0.412 -5.306
H -1.600 0.183 1.281
N 1.967 -0.710 1.881
H -1.037 -0.213 4.122
C 0.818 1.347 -1.815
F -0.728 -1.837 2.182
Cl 3.260 0.471 3.980
H 1.258 0.610 -1.137
H -2.510 1.854 -1.829
C -0.774 0.842 1.007
C -0.177 0.664 -2.752
H 2.275 -2.053 3.492
H 0.308 -1.842 -5.134
H -2.078 -2.371 -4.649
C -0.270 1.589 2.236
SMILES: F[C@H]1CN[C@H](Cl)[C@@H](CC[C@@H]2C[C@H]3SCCC[C@@H]3CS2)C1

45
C15H25ClFNS2
H -2.265 2.012 0.092
H 2.097 3.906 -1.469
C -1.759 -0.524 1.231
C 0.493 2.593 -0.905
H -1.729 -2.076 2.713
C -1.015 -1.387 2.250
H -0.940 3.468 -4.483
C 1.032 3.803 -1.678
H -0.555 1.341 -2.318
H 1.238 1.793 -0.967
H 2.331 -5.294 0.764
C 0.299 2.940 0.561
H -0.723 -2.529 -0.290
C 1.468 -4.751 1.147
H -0.861 4.999 -3.613
C 0.826 -3.065 2.727
Cl 1.479 -2.054 4.050
H -2.512 0.068 1.756
H -0.552 3.614 0.673
F 1.741 -3.200 -0.608
H -2.295 -1.155 0.516
H 1.181 3.446 0.954
C 0.784 -4.006 0.020
H 2.645 -3.264 1.884
C -0.870 0.425 0.436
C 0.785 3.667 -3.174
C -0.681 3.927 -3.531
H 0.768 -5.484 1.556
H 0.908 -1.511 1.287
C -0.812 2.038 -1.517
C 0.145 -2.194 1.672
H -1.135 -3.754 0.901
H -2.406 0.679 -1.044
S -1.830 3.350 -2.242
H -0.636 -0.750 3.049
H 0.091 -3.730 3.189
C -1.687 1.299 -0.504
C -0.323 -3.114 0.538
H 1.406 4.367 -3.734
S 0.083 1.466 1.596
N 1.912 -3.877 2.224
H 0.413 -4.698 -0.738
H 0.544 4.712 -1.316
H 1.074 2.665 -3.499
H -0.158 -0.159 -0.155
SMILES: F[C@H]1CN[C@@H](Cl)[C@H](CC[C@H]2C[C@H]3SCCC[C@H]3CS2)C1

21
C6H7BrF5NO
O -0.721 1.034 -0.751
C 1.697 0.412 0.858
F -1.152 1.094 -2.936
H 1.337 1.439 0.925
C -0.808 -1.014 0.454
C -0.157 -0.282 -0.725
H 2.780 0.419 0.962
Br 2.133 0.981 -1.898
C 1.351 -0.133 -0.517
H -1.891 -0.952 0.346
F -2.691 0.439 -1.600
C -0.349 -0.449 1.785
H -0.758 0.557 1.895
H -0.340 -0.813 -1.658
H -0.755 -1.065 2.585
H 1.487 -1.314 1.909
F -0.453 -2.351 0.385
F 1.890 -1.384 -0.645
N 1.097 -0.379 1.917
C -1.638 1.260 -1.709
F -2.059 2.501 -1.582
SMILES: F[C@H]1CNC[C@](F)(Br)[C@@H]1OC(F)(F)F

21
C6H7BrF5NO
H -1.219 -2.587 0.563
H -2.360 -0.684 1.341
C -0.645 -1.005 -0.765
C -0.778 0.552 1.656
C -0.701 -1.632 0.618
F 2.321 -0.330 -2.215
H 0.315 -1.818 0.966
C -0.691 1.225 0.294
F 0.038 -1.831 -1.634
H -1.364 1.186 2.318
N -1.379 -0.766 1.574
C 2.379 0.437 -1.130
F 2.364 1.702 -1.553
Br 0.105 2.978 0.465
H 0.230 0.470 2.059
O 1.387 0.175 -0.254
H 0.042 0.830 -1.703
H -1.652 -0.864 -1.161
C 0.051 0.354 -0.723
F -1.963 1.394 -0.203
F 3.521 0.212 -0.511
SMILES: F[C@H]1CNC[C@@](F)(Br)[C@H]1OC(F)(F)F

24
C10H10F3N
F -2.377 -2.118 0.069
C -2.178 1.319 0.191
H 3.541 -0.376 -0.798
C -0.091 2.224 -0.568
C -1.430 2.395 -0.279
H -3.469 -0.728 0.977
F 2.415 -0.888 1.473
H 0.145 -1.917 1.204
C 1.965 -1.374 0.251
C -1.568 0.086 0.370
H 2.275 1.590 -1.216
H -1.892 3.362 -0.418
N 1.885 0.857 -0.651
C 0.455 -1.457 0.267
H 0.142 -2.134 -0.530
H -3.229 1.439 0.418
H 2.397 -2.367 0.126
C -2.426 -1.026 0.886
H 0.500 3.057 -0.927
H 2.180 -0.904 -1.806
C 0.529 0.978 -0.395
C -0.210 -0.112 0.084
F -2.012 -1.452 2.114
C 2.456 -0.454 -0.843
SMILES: FC(F)c1cccc2c1C[C@H](F)CN2

18
C6H5BrClFN4
H 0.554 -0.990 2.128
H 2.051 -1.601 1.400
Br 0.969 2.957 -0.175
N -2.232 -0.787 -2.056
C 0.355 1.270 0.542
C -0.560 0.565 -0.434
H 2.189 0.369 -0.058
Cl -0.566 1.557 2.039
C 1.570 0.391 0.841
H -2.986 1.066 -2.491
H 0.283 -2.576 0.060
C -2.249 0.532 -1.911
F 2.304 0.925 1.864
N -1.445 1.250 -1.117
C -0.497 -0.840 -0.563
N 0.445 -1.583 0.085
N -1.340 -1.488 -1.367
C 1.153 -1.018 1.214
SMILES: F[C@H]1CNc2nncnc2[C@]1(Cl)Br